Reaction energies, calculated (gas phase, 298.15 K, from a machine-learned potential, ±3 kJ/mol):

reaction,heat of reaction (kJ/mol),ΔG (kJ/mol)
C=CC=CC[N+](=O)[O-] + C=C = O=[N+]([O-])CC1C=CCCC1,-171.0,-110.8
C=CC=CC[N+](=O)[O-] + ClCl = C=CC=CC(Cl)[N+](=O)[O-] + Cl,-103.5,-100.8
C=CC=CC[N+](=O)[O-] + C=CC=C = C=CC1CC=CCC1C[N+](=O)[O-],-156.5,-94.1
C=CC=CC[N+](=O)[O-] + Br = CC(Br)C=CC[N+](=O)[O-],-62.7,-17.9